# Enthalpies of isomers of C6H9FO2S, computed (isolated molecules, 298.15 K, ±0.8 kJ/mol)

isomer: enthalpy above the lowest of these (kJ/mol)
CC(=O)[C@@H]1CO[C@H](F)SC1: 0
CC(=O)[C@@H]1CO[C@@H](F)SC1: 11